Geometry of CN(C)c1cccc2ccc(Br)cc12, C12H12BrN (calculated, isolated molecules, Å, at the energy minimum)

26
CN(C)c1cccc2ccc(Br)cc12
H -3.007 2.061 0.522
N 1.860 -0.005 -0.067
H -1.028 3.536 0.523
C 0.384 1.929 0.259
C 2.076 -0.510 -1.421
Br -1.297 -4.393 0.214
H -3.957 -0.197 0.425
H -3.660 -2.648 0.319
C -1.506 -2.514 0.214
C -0.550 -0.303 0.179
H 2.820 1.178 1.359
H 1.227 2.603 0.233
C 2.979 0.819 0.345
H 0.592 -2.140 0.144
H 3.145 1.682 -0.315
H 1.219 -1.090 -1.752
H 3.881 0.209 0.328
H 2.956 -1.151 -1.429
C -2.966 -0.624 0.343
C -2.011 1.652 0.419
H 2.233 0.311 -2.132
C -2.809 -1.984 0.288
C -0.912 2.466 0.420
C -0.399 -1.712 0.164
C 0.581 0.574 0.115
C -1.851 0.249 0.304

Rotational constants (GHz): 0.867, 0.316, 0.239